# Computed enthalpies of isomers (isolated molecules, 298.15 K)

## C8H7N5O3S2 (±0.012 eV)

{"isomer": "C=C/C(=C(/C#N)c1nsc(C(N)=O)n1)S(N)(=O)=O", "delta_h_relative_to_the_lowest_isomer_listed_ev": 0.130}
{"isomer": "C=C/C(=C(\\C#N)c1nsc(C(N)=O)n1)S(N)(=O)=O", "delta_h_relative_to_the_lowest_isomer_listed_ev": 0.000}

## C6H8F3NO (±0.02 eV)

{"isomer": "C=C/C(COC(F)(F)F)=N\\C", "delta_h_relative_to_the_lowest_isomer_listed_ev": 1.131}
{"isomer": "COC[C@H](C#N)CC(F)(F)F", "delta_h_relative_to_the_lowest_isomer_listed_ev": 0.538}
{"isomer": "N#CCCCCOC(F)(F)F", "delta_h_relative_to_the_lowest_isomer_listed_ev": 0.000}

## C9H9F3O (±0.02 eV)

{"isomer": "C#CC[C@H]1CCC=C1OC(F)(F)F", "delta_h_relative_to_the_lowest_isomer_listed_ev": 1.737}
{"isomer": "C#C[C@H]1C[C@H](C(F)(F)F)CCC1=O", "delta_h_relative_to_the_lowest_isomer_listed_ev": 0.951}
{"isomer": "Fc1ccc(COCC(F)F)cc1", "delta_h_relative_to_the_lowest_isomer_listed_ev": 0.489}
{"isomer": "COCc1ccc(C(F)(F)F)cc1", "delta_h_relative_to_the_lowest_isomer_listed_ev": 0.026}
{"isomer": "FC(F)(F)COCc1ccccc1", "delta_h_relative_to_the_lowest_isomer_listed_ev": 0.000}